Calculated positions (Å), relaxed molecules. Atoms in the order of the SMILES, hydrogens last

atom,x (Å),y (Å),z (Å)
C1,-1.713,0.527,2.356
C2,-0.680,0.865,1.574
C3,0.134,2.098,1.836
C4,-0.302,0.041,0.421
C5,-0.628,-1.265,0.146
C6,-0.096,-1.725,-1.083
C7,0.637,-0.771,-1.737
C8,1.344,-0.912,-3.031
Cl9,3.111,-1.190,-2.821
S10,0.681,0.692,-0.840
H11,-1.969,1.125,3.218
H12,-2.324,-0.340,2.149
H13,0.088,2.783,0.987
H14,-0.235,2.623,2.714
H15,1.184,1.847,1.991
H16,-1.216,-1.876,0.814
H17,-0.235,-2.723,-1.469
H18,1.256,-0.025,-3.650
H19,0.962,-1.771,-3.574

Bonds of each atom but hydrogen, with their lengths:
C1: C2 1.339, H11 1.080, H12 1.081
C2: C1 1.339, C3 1.501, C4 1.467
C3: C2 1.501, H13 1.092, H14 1.088, H15 1.091
C4: C2 1.467, C5 1.374, S10 1.726
C5: C4 1.374, C6 1.416, H16 1.079
C6: C5 1.416, C7 1.369, H17 1.079
C7: C6 1.369, C8 1.481, S10 1.717
C8: C7 1.481, Cl9 1.801, H18 1.085, H19 1.086
Cl9: C8 1.801
S10: C4 1.726, C7 1.717

Double bond: C1=C2
Aromatic bonds: C4:C5, C4:S10, C5:C6, C6:C7, C7:S10

SMILES: C=C(C)c1ccc(CCl)s1

atom,x (Å),y (Å),z (Å)
N1,-0.250,3.268,1.052
C2,-0.925,2.162,0.620
O3,-2.126,2.040,0.780
C4,-0.082,1.155,-0.100
C5,0.878,1.598,-0.982
C6,1.673,0.691,-1.710
C7,1.507,-0.656,-1.530
C8,0.539,-1.153,-0.623
C9,0.379,-2.546,-0.423
C10,-0.553,-3.024,0.457
C11,-1.368,-2.124,1.176
C12,-1.242,-0.770,1.004
C13,-0.284,-0.245,0.099
H14,-0.769,3.917,1.615
H15,0.747,3.239,1.155
H16,1.003,2.661,-1.140
H17,2.406,1.065,-2.409
H18,2.112,-1.364,-2.081
H19,1.014,-3.225,-0.979
H20,-0.667,-4.089,0.606
H21,-2.104,-2.508,1.870
H22,-1.884,-0.089,1.541

Bonds of each atom but hydrogen, with their lengths:
N1: C2 1.366, H14 1.004, H15 1.003
C2: N1 1.366, O3 1.218, C4 1.498
O3: C2 1.218
C4: C2 1.498, C5 1.377, C13 1.428
C5: C4 1.377, C6 1.409, H16 1.082
C6: C5 1.409, C7 1.369, H17 1.080
C7: C6 1.369, C8 1.417, H18 1.082
C8: C7 1.417, C9 1.416, C13 1.422
C9: C8 1.416, C10 1.368, H19 1.083
C10: C9 1.368, C11 1.411, H20 1.081
C11: C10 1.411, C12 1.371, H21 1.082
C12: C11 1.371, C13 1.419, H22 1.079
C13: C4 1.428, C8 1.422, C12 1.419

Double bond: C2=O3
Aromatic bonds: C4:C5, C4:C13, C5:C6, C6:C7, C7:C8, C8:C9, C8:C13, C9:C10, C10:C11, C11:C12, C12:C13

SMILES: NC(=O)c1cccc2ccccc12

atom,x (Å),y (Å),z (Å)
C1,-1.429,-2.674,2.082
C2,-1.263,-2.229,0.836
C3,-1.553,-3.079,-0.371
C4,-0.404,-3.150,-1.373
O5,0.789,-3.640,-0.800
C6,-0.768,-0.832,0.608
O7,0.623,-0.907,0.278
C8,1.239,0.266,0.005
C9,0.708,1.495,0.009
P10,1.768,2.905,-0.379
C11,0.723,3.739,-1.641
C12,1.369,3.987,1.054
H13,-1.766,-3.683,2.276
H14,-1.233,-2.039,2.936
H15,-1.805,-4.086,-0.042
H16,-2.426,-2.671,-0.892
H17,-0.670,-3.842,-2.170
H18,-0.239,-2.169,-1.828
H19,1.120,-2.947,-0.220
H20,-0.887,-0.224,1.506
H21,-1.299,-0.351,-0.219
H22,2.282,0.102,-0.231
H23,-0.337,1.657,0.248
H24,1.130,4.729,-1.848
H25,0.739,3.164,-2.565
H26,-0.311,3.846,-1.305
H27,1.799,4.975,0.891
H28,0.293,4.091,1.197
H29,1.809,3.569,1.958

Bonds of each atom but hydrogen, with their lengths:
C1: C2 1.333, H13 1.081, H14 1.082
C2: C1 1.333, C3 1.504, C6 1.500
C3: C2 1.504, C4 1.526, H15 1.089, H16 1.095
C4: C3 1.526, O5 1.411, H17 1.088, H18 1.094
O5: C4 1.411, H19 0.962
C6: C2 1.500, O7 1.432, H20 1.091, H21 1.094
O7: C6 1.432, C8 1.353
C8: O7 1.353, C9 1.339, H22 1.082
C9: C8 1.339, P10 1.806, H23 1.084
P10: C9 1.806, C11 1.839, C12 1.839
C11: P10 1.839, H24 1.090, H25 1.088, H26 1.092
C12: P10 1.839, H27 1.090, H28 1.090, H29 1.089

Double bonds: C1=C2, C8=C9

C8=C9 E: O7 and P10 on opposite sides

SMILES: C=C(CCO)CO/C=C/P(C)C

atom,x (Å),y (Å),z (Å)
C1,0.331,2.576,1.578
C2,0.384,1.692,2.572
C3,0.418,0.198,2.436
C4,0.445,-0.327,1.014
C5,0.711,-1.800,0.971
C6,1.751,-2.347,0.343
O7,-0.838,-0.041,0.446
C8,-0.865,-0.160,-0.923
C9,-1.520,0.765,-1.630
O10,-1.731,0.765,-2.971
C11,-1.153,-0.315,-3.673
H12,0.327,3.636,1.786
H13,0.276,2.275,0.542
H14,0.414,2.060,3.592
H15,-0.449,-0.237,2.943
H16,1.299,-0.185,2.957
H17,1.217,0.197,0.439
H18,-0.011,-2.425,1.486
H19,1.915,-3.414,0.344
H20,2.471,-1.732,-0.180
H21,-0.385,-1.034,-1.343
H22,-1.981,1.610,-1.143
H23,-1.406,-0.175,-4.717
H24,-0.066,-0.319,-3.554
H25,-1.554,-1.267,-3.319

Bonds of each atom but hydrogen, with their lengths:
C1: C2 1.331, H12 1.080, H13 1.080
C2: C1 1.331, C3 1.501, H14 1.085
C3: C2 1.501, C4 1.516, H15 1.095, H16 1.093
C4: C3 1.516, C5 1.497, O7 1.432, H17 1.096
C5: C4 1.497, C6 1.332, H18 1.085
C6: C5 1.332, H19 1.080, H20 1.082
O7: C4 1.432, C8 1.374
C8: O7 1.374, C9 1.336, H21 1.082
C9: C8 1.336, O10 1.357, H22 1.079
O10: C9 1.357, C11 1.412
C11: O10 1.412, H23 1.083, H24 1.094, H25 1.092

Double bonds: C1=C2, C5=C6, C8=C9

C4 [C@@H]: H17, C5, O7 clockwise seen from C3
C8=C9 E: O7 and O10 on opposite sides

SMILES: C=CC[C@@H](C=C)O/C=C/OC

atom,x (Å),y (Å),z (Å)
C1,2.289,-1.711,-1.380
C2,1.172,-0.748,-0.984
C3,1.545,0.666,-1.430
C4,-0.128,-1.172,-1.661
C5,1.018,-0.808,0.549
C6,-0.036,0.104,1.094
C7,-1.161,-0.315,1.671
C8,-2.265,0.570,2.173
N9,-2.085,1.990,1.924
N10,-2.099,2.377,0.593
O11,-1.463,3.385,0.327
O12,-2.774,1.722,-0.176
H13,2.434,-1.708,-2.461
H14,2.050,-2.730,-1.073
H15,3.232,-1.427,-0.910
H16,1.752,0.681,-2.500
H17,0.738,1.375,-1.243
H18,2.438,1.017,-0.909
H19,-0.012,-1.159,-2.745
H20,-0.408,-2.184,-1.365
H21,-0.948,-0.503,-1.402
H22,0.791,-1.836,0.840
H23,1.984,-0.550,0.994
H24,0.139,1.168,0.965
H25,-1.335,-1.380,1.787
H26,-2.378,0.475,3.254
H27,-3.214,0.278,1.728
H28,-1.276,2.425,2.346

Bonds of each atom but hydrogen, with their lengths:
C1: C2 1.527, H13 1.091, H14 1.091, H15 1.091
C2: C1 1.527, C3 1.529, C4 1.526, C5 1.542
C3: C2 1.529, H16 1.090, H17 1.090, H18 1.092
C4: C2 1.526, H19 1.090, H20 1.091, H21 1.090
C5: C2 1.542, C6 1.497, H22 1.092, H23 1.094
C6: C5 1.497, C7 1.332, H24 1.086
C7: C6 1.332, C8 1.501, H25 1.085
C8: C7 1.501, N9 1.453, H26 1.091, H27 1.088
N9: C8 1.453, N10 1.386, H28 1.011
N10: N9 1.386, O11 1.221, O12 1.215
O11: N10 1.221
O12: N10 1.215

Double bonds: C6=C7, N10=O11

C6=C7 E: C5 and C8 on opposite sides

SMILES: CC(C)(C)C/C=C/CN[N+](=O)[O-]

atom,x (Å),y (Å),z (Å)
C1,-0.885,1.497,1.652
O2,-0.202,0.959,0.534
C3,-0.406,-0.414,0.392
O4,-1.746,-0.721,0.078
C5,0.523,-0.943,-0.657
C6,1.419,-0.187,-1.292
S7,2.524,-0.694,-2.547
H8,-0.661,2.559,1.676
H9,-1.961,1.351,1.563
H10,-0.535,1.032,2.577
H11,-0.239,-0.914,1.352
H12,-1.902,-0.414,-0.820
H13,0.406,-1.995,-0.886
H14,1.517,0.861,-1.042
H15,2.149,-1.978,-2.583

Bonds of each atom but hydrogen, with their lengths:
C1: O2 1.416, H8 1.086, H9 1.090, H10 1.093
O2: C1 1.416, C3 1.395
C3: O2 1.395, O4 1.410, C5 1.498, H11 1.095
O4: C3 1.410, H12 0.962
C5: C3 1.498, C6 1.333, H13 1.083
C6: C5 1.333, S7 1.747, H14 1.082
S7: C6 1.747, H15 1.338

Double bond: C5=C6

C3 [C@@H]: H11, O4, C5 clockwise seen from O2
C5=C6 E: C3 and S7 on opposite sides

SMILES: CO[C@@H](O)/C=C/S